**Computed enthalpies of homolysis of CC(C)(CC#N)c1ccccc1 (gas phase, 298.15 K, machine-learned potential, ±0.02 eV)**

bond: radicals formed | enthalpy of homolysis (eV)
- C-C: C[C](C)c1ccccc1 + [CH2]C#N | 3.036
- C-C: [CH3] (methyl radical) + C[C](CC#N)c1ccccc1 | 3.388
- C-H: CC(C)([CH]C#N)c1ccccc1 + [H] (hydrogen atom) | 4.046
- C-C: C[C](C)CC#N + [c]1ccccc1 (phenyl radical) | 4.298
- C-H: [CH2]C(C)(CC#N)c1ccccc1 + [H] (hydrogen atom) | 4.459
- C-H: CC(C)(CC#N)c1[c]cccc1 + [H] (hydrogen atom) | 4.820
- C-H: CC(C)(CC#N)c1c[c]ccc1 + [H] (hydrogen atom) | 4.882
- C-H: CC(C)(CC#N)c1cc[c]cc1 + [H] (hydrogen atom) | 4.906
- C-C: [CH2]C(C)(C)c1ccccc1 + [C]#N | 5.297